Isomers, computed (isolated molecules, 298.15 K)

C11H15O3P (±0.011 eV)

isomer: ΔH relative to the lowest isomer listed (eV)
- O=P(O)(O)[C@@H]1CCC[C@@H]1c1ccccc1: 0.000
- O=P(O)(O)[C@@H]1CCC[C@H]1c1ccccc1: 0.012

C17H24N2O2S2 (±0.014 eV)

- O=S(=O)(c1ccc2c(c1)NCSC2)[C@@H]1CCN[C@H]2CCCC[C@@H]21: 0.068
- O=S(=O)(c1ccc2c(c1)NCSC2)[C@@H]1CCN[C@@H]2CCCC[C@H]12: 0.000
- O=S(=O)(c1ccc2c(c1)NCSC2)[C@@H]1CCN[C@@H]2CCCC[C@@H]12: 0.179
- O=S(=O)(c1ccc2c(c1)NCSC2)[C@@H]1CCN[C@H]2CCCC[C@H]21: 0.076

C10H16N3O2PS2 (±0.012 eV)

- CP(C)c1n[nH]c(O[C@@H]2CSCSC[C@@H]2C=O)n1: 0.010
- CP(C)c1n[nH]c(O[C@@H]2CSCSC[C@H]2C=O)n1: 0.000

C3H4BrNO2 (±0.014 eV)

- O=[N+]([O-])/C=C/CBr: 1.336
- O=CC/C(Br)=N/O: 0.000

C5H4F3N3O3S (±0.03 eV)

- NS(=O)(=O)c1nccnc1OC(F)(F)F: 0.387
- NS(=O)(=O)c1ncncc1OC(F)(F)F: 0.466
- NS(=O)(=O)c1cnc(OC(F)(F)F)nc1: 0.000
- NS(=O)(=O)c1cnnc(OC(F)(F)F)c1: 1.113
- N[C@@]1(OC(F)(F)F)c2nonc2O[C@H]1S: 2.922

C6H11ClO (±0.008 eV)

- OC[C@@H]1CCC[C@@H]1Cl: 0.000
- OC[C@@H]1CCC[C@H]1Cl: 0.027

C6H10O2Si (±0.008 eV)

- C=C(/C=C/[SiH3])OC(C)=O: 0.000
- C=C(/C=C\[SiH3])OC(C)=O: 0.030

C16H18N6 (±0.04 eV)

- C[C@@H]1CCN[C@@H]1/C=C/c1cc(/C=N/c2cccnc2)nnn1: 1.367
- CN(CC#N)c1cnc(/N=C\CN(C)c2ccccc2)nc1: 0.129
- C=C(c1ccnnc1C#CN)N(C)c1ncccc1N(C)C: 2.288
- C(=N\[C@@H]1NCCc2ccc3c(c21)CCCN3)/c1cncnn1: 0.000